A distorted molecule, computed positions (Å) and forces (eV/Å, ±0.009). Atoms in the order of the SMILES, hydrogens last

## C=C[C@@H]1C[C@H]1/C=C\c1ccc(F)cc1

Energy above the relaxed shape: 5.669 eV

{"atoms": ["C", "C", "C", "C", "C", "C", "C", "C", "C", "C", "C", "F", "C", "C", "H", "H", "H", "H", "H", "H", "H", "H", "H", "H", "H", "H", "H"],
 "positions": [[-3.613, 0.924, -0.901], [-2.994, 0.068, -0.075], [-2.273, -1.141, -0.593], [-2.041, -2.347, 0.271], [-0.861, -1.58, 0.258], [0.319, -1.799, -0.755], [1.468, -1.331, -0.73], [1.724, 0.105, -0.022], [3.078, 0.162, 0.414], [3.704, 1.517, 0.836], [2.643, 2.327, 0.947], [3.101, 3.745, 1.383], [1.381, 2.34, 0.535], [0.867, 1.124, -0.008], [-4.047, 1.882, -0.38], [-3.457, 0.745, -1.886], [-3.086, 0.234, 0.97], [-2.1, -1.273, -1.49], [-2.635, -2.283, 1.275], [-1.995, -3.233, -0.197], [-0.626, -0.642, 1.135], [0.056, -2.877, -1.146], [2.245, -1.761, -1.365], [3.791, -0.59, 0.127], [4.726, 1.501, 1.017], [0.603, 3.144, 0.509], [-0.031, 1.038, -0.444]],
 "forces": [[-0.158, 2.015, 4.51], [0.064, -1.113, -1.468], [-0.276, 1.439, 10.254], [-3.166, 2.111, 3.731], [3.134, 6.605, -0.176], [-8.798, -6.587, 2.331], [5.301, 5.525, 0.341], [3.785, -5.943, -1.189], [1.077, 4.123, -0.139], [-4.158, -6.434, -1.447], [3.499, 6.907, 1.845], [-1.074, -2.659, -0.65], [-4.611, -1.284, -1.539], [2.761, 2.625, 1.934], [0.592, -1.962, -1.759], [-0.225, 0.231, -3.069], [0.231, -0.219, 0.865], [1.202, -0.897, -8.732], [1.142, -0.607, -1.997], [-0.182, -3.259, -1.395], [-0.799, -3.299, -2.496], [1.018, 2.097, -0.192], [0.038, 0.414, 0.384], [-0.146, -0.496, 0.263], [1.288, 0.896, 0.522], [1.684, -0.222, 0.531], [-3.221, -0.009, -1.268]]}